Geometry, computed (gas phase, Å, at the energy minimum):

CN(C)C(=O)C(=O)OC(F)(F)F, C5H6F3NO3:

18
CN(C)C(=O)C(=O)OC(F)(F)F
N -0.3782 0.3402 1.2406
H -1.7536 1.4371 2.3690
F 0.3897 0.2313 -4.1567
C 0.8723 -0.2269 -0.7794
H -0.1171 2.1232 2.2617
F 2.1490 -0.5868 -3.2384
H -0.4278 0.7092 3.2945
O 1.0288 1.8627 0.2792
C 0.4868 0.7734 0.3049
H -0.6808 -1.5634 2.0592
H -2.1086 -0.8113 1.3264
C -1.0328 -0.9523 1.2281
C -0.6884 1.2071 2.3607
O 0.5003 0.2734 -2.0019
C 0.8432 -0.4461 -3.1213
H -0.8351 -1.4838 0.3041
O 1.4718 -1.2421 -0.6106
F 0.2805 -1.6449 -3.1201

Rotational constants (GHz): 2.005, 0.511, 0.478

CN(C)C(=O)C(=O)P(C)C, C6H12NO2P:

22
CN(C)C(=O)C(=O)P(C)C
C -0.2881 -0.3206 3.2479
H 0.6231 1.7460 1.3047
H -0.9021 2.3824 0.6392
H 0.9299 0.7034 -3.3498
H 0.7755 -0.2494 3.0221
N 0.1935 -0.4122 -1.7439
H -0.4980 0.2203 4.1694
H 2.2561 -0.6508 -1.8107
O -0.4095 -1.9030 0.7509
H 1.4649 -1.4594 -0.4448
H 1.3341 -2.1413 -2.0640
P -1.3375 0.3617 1.9068
C 1.3767 -1.2124 -1.4941
H -0.5485 -1.3667 3.3937
C -0.6978 -0.7393 0.5621
H -0.0193 -0.7237 -3.8008
H -0.8383 0.7114 -3.1458
C 0.0570 0.1026 -3.0931
H -0.5283 2.5837 2.3550
C -0.4363 1.9126 1.5016
O -1.7388 0.5845 -1.0640
C -0.7682 -0.1301 -0.8425

Rotational constants (GHz): 1.971, 0.747, 0.643

CN(C)C(=O)C(=O)S(C)(=O)=O, C5H9NO4S:

20
CN(C)C(=O)C(=O)S(C)(=O)=O
C 1.0297 0.5530 0.4779
H 0.3515 -2.4788 -1.3965
O 1.6546 0.1296 3.0213
O 2.1646 0.8481 0.2504
N -0.0833 -0.4413 -1.4856
H -1.7234 -1.3986 -2.3560
H 1.6084 -1.4282 -0.7357
H -0.8602 1.2640 3.7158
H 1.3889 -1.5344 -2.4844
O -0.3362 -1.0064 2.0289
C -0.5294 1.5134 2.7090
C -0.1048 0.4970 -0.5338
H 0.0809 2.4122 2.7194
C 0.8725 -1.5302 -1.5253
C -1.1523 -0.4769 -2.4656
O -0.9491 1.3740 -0.3920
H -1.8014 0.3765 -2.3043
H -1.3622 1.6019 2.0195
S 0.4821 0.1621 2.2062
H -0.7307 -0.4369 -3.4692

Rotational constants (GHz): 1.738, 0.681, 0.630

CN(C)C(=O)C(N)=O, C4H8N2O2:

16
CN(C)C(=O)C(N)=O
H -2.4450 -0.4984 0.2783
C -1.7608 -0.3749 1.1094
C 1.1214 0.3140 -1.2997
O -0.9816 -0.7767 -1.4578
H 1.4926 0.4765 1.2366
H 2.1199 0.0681 -3.0439
H 0.6324 -0.8386 -2.8812
N -0.4543 0.0046 0.6030
N 1.3691 -0.2841 -2.4804
H 0.3940 -0.1482 2.4847
H -2.1187 0.4070 1.7776
H -1.7006 -1.3115 1.6656
O 1.8230 1.1699 -0.7945
C -0.1976 -0.2135 -0.6985
H 0.2282 1.5136 1.8939
C 0.4781 0.4923 1.6068

Rotational constants (GHz): 3.385, 1.722, 1.182

CN(C)C(=O)C=O, C4H7NO2:

14
CN(C)C(=O)C=O
H 1.5084 -1.8213 -0.1809
H 1.7776 1.0641 -0.6030
H 0.5971 1.7346 0.5346
N 0.1913 -0.1997 -0.1731
H 1.2888 -1.0248 -1.7484
C -1.1406 -0.1815 0.0253
C 0.7807 -1.3455 -0.8388
C 1.1203 0.8368 0.2362
O -1.9181 -1.0452 -0.3624
O -1.2956 1.5231 1.7591
H 1.7303 0.4959 1.0732
H -2.8429 1.0752 0.5349
H -0.0054 -2.0493 -1.0865
C -1.7919 0.9374 0.8297

Rotational constants (GHz): 3.925, 2.429, 1.560

COC(=O)C(=O)C(=O)C(C)(C)C, C8H12O4:

24
COC(=O)C(=O)C(=O)C(C)(C)C
H -0.0274 -2.5394 -1.8679
H 1.2533 -3.2115 -0.8537
H 2.0175 -0.6606 0.6455
H 0.8448 -0.7621 1.9685
O -0.2957 3.1908 -0.8549
H -1.3159 -2.1284 1.6282
H -0.7135 5.1536 -1.0457
C -0.8722 -2.5763 0.7398
C -0.7257 4.4209 -0.2488
C 0.2514 0.8815 -0.6854
C 1.2493 -1.2843 1.1010
O 1.2003 0.8740 -1.4261
H -1.7263 4.3035 0.1576
O -1.7596 -0.2457 -0.4492
H 1.7244 -2.2017 1.4473
H -1.6755 -2.8143 0.0462
O -0.5528 2.1703 1.1415
C 0.1442 -1.6371 0.1024
H -0.3732 -3.5008 1.0297
C 0.7512 -2.2892 -1.1477
H -0.0415 4.7004 0.5473
H 1.4754 -1.6352 -1.6277
C -0.2699 2.1580 -0.0288
C -0.5625 -0.3662 -0.3192

Rotational constants (GHz): 1.947, 0.539, 0.509